**Dissociation curves (computed, isolated molecules, molecules kept rigid in the shapes that they have in contact, zero with the same shapes far apart, ±0.4 kJ/mol)**

**C=CCBr and methanethiol (CS), Br···S**

distance (Å): energy (kJ/mol)
3.60: -12.3
3.80: -17.3
4.00: -18.5
4.20: -17.7
4.40: -16.1
4.70: -13.1
5.00: -10.3
5.50: -6.6
6.00: -4.2
7.00: -1.6
8.00: -0.7
10.00: -0.2

**tetrahydrofuran (C1CCOC1) and [SiH4], O···Si**

2.50: -6.8
2.70: -14.1
2.90: -15.8
3.10: -14.8
3.30: -12.8
3.60: -9.5
3.90: -6.7
4.40: -3.7
4.90: -2.1
5.90: -0.8
6.90: -0.3
8.90: -0.1

**urea (NC(N)=O) and nitrogen (N#N), O···N**

2.84: -3.8
3.04: -6.3
3.24: -6.9
3.44: -6.6
3.64: -5.8
3.94: -4.5
4.24: -3.3
4.74: -1.9
5.24: -1.1
6.24: -0.4
7.24: -0.2
9.24: -0.1

**chlorobenzene (Clc1ccccc1) and naphthalene (c1ccc2ccccc2c1), Cl···C**

3.25: -12.9
3.45: -22.3
3.65: -24.6
3.85: -23.5
4.05: -20.9
4.35: -16.4
4.65: -12.4
5.15: -7.4
5.65: -4.4
6.65: -1.8
7.65: -0.8
9.65: -0.2

**C=C(O)CS and acetic acid (CC(=O)O), H···O**

1.43: -16.7
1.63: -44.2
1.83: -50.2
2.03: -46.9
2.23: -40.4
2.53: -29.9
2.83: -21.3
3.33: -11.9
3.83: -6.8
4.83: -2.6
5.83: -1.2
7.83: -0.4

**C#C/C(C)=C/Br and pyrrole (c1cc[nH]c1), Br···C**

3.80: -13.6
4.00: -21.0
4.20: -22.8
4.40: -21.7
4.60: -19.5
4.90: -15.6
5.20: -12.0
5.70: -7.5
6.20: -4.6
7.20: -1.8
8.20: -0.8
10.20: -0.2